# Vibrations, calculated (gas phase, harmonic)

## O=C(O)N([SiH3])Oc1ccccc1, C7H9NO3Si

Vibrational wavenumbers, cm⁻¹: 37, 41, 53, 102, 133, 172, 198, 291, 348, 351, 417, 466, 512, 553, 573, 614, 621, 689, 701, 704, 759, 762, 784, 831, 836, 907, 948, 958, 974, 981, 999, 1016, 1044, 1065, 1102, 1159, 1171, 1185, 1220, 1242, 1333, 1351, 1490, 1493, 1525, 1644, 1650, 1768, 2287, 2295, 2299, 3188, 3195, 3207, 3214, 3219, 3801
Zero-point energy: 95.0 kcal/mol
Entropy at 298.15 K (vibrations below 60 cm^-1 counted as 60): 452.6 J/(mol K)
Rotational constants (GHz): 1.553, 0.510, 0.472

## O=C(O)N(c1ccc(Cl)cc1)[C@@H]1CO1, C9H8ClNO3

Vibrational wavenumbers, cm⁻¹: 37, 52, 66, 79, 114, 165, 182, 258, 332, 350, 376, 413, 422, 491, 521, 530, 555, 616, 647, 672, 738, 767, 778, 828, 837, 850, 898, 966, 976, 983, 1037, 1079, 1103, 1117, 1119, 1142, 1167, 1180, 1190, 1238, 1294, 1298, 1322, 1362, 1430, 1434, 1468, 1534, 1540, 1623, 1645, 1799, 3119, 3200, 3210, 3210, 3217, 3218, 3223, 3805
Zero-point energy: 101.2 kcal/mol
Entropy at 298.15 K (vibrations below 60 cm^-1 counted as 60): 469.6 J/(mol K)
Rotational constants (GHz): 1.208, 0.348, 0.300

## O=C(O)N(c1ccc(Cl)cc1)c1ccco1, C11H8ClNO3

Vibrational wavenumbers, cm⁻¹: 28, 35, 52, 75, 87, 122, 164, 251, 275, 319, 350, 390, 417, 443, 476, 503, 521, 550, 613, 635, 652, 702, 726, 751, 755, 779, 829, 831, 844, 884, 896, 900, 962, 977, 980, 1024, 1035, 1059, 1107, 1123, 1129, 1187, 1196, 1202, 1253, 1277, 1304, 1324, 1343, 1421, 1431, 1450, 1534, 1545, 1628, 1645, 1661, 1807, 3198, 3211, 3217, 3237, 3263, 3274, 3295, 3805
Zero-point energy: 108.6 kcal/mol
Entropy at 298.15 K (vibrations below 60 cm^-1 counted as 60): 492.0 J/(mol K)
Rotational constants (GHz): 0.888, 0.274, 0.227

## O=C(O)N(c1ccc(F)cc1)c1ccco1, C11H8FNO3

Vibrational wavenumbers, cm⁻¹: 28, 35, 57, 78, 88, 135, 186, 289, 306, 346, 384, 424, 426, 449, 484, 527, 550, 571, 613, 642, 676, 701, 729, 753, 779, 821, 826, 832, 852, 883, 897, 900, 955, 972, 980, 1024, 1034, 1060, 1106, 1119, 1177, 1187, 1200, 1254, 1262, 1282, 1313, 1323, 1343, 1421, 1437, 1459, 1546, 1553, 1650, 1659, 1662, 1805, 3200, 3214, 3220, 3236, 3263, 3274, 3294, 3806
Zero-point energy: 109.4 kcal/mol
Entropy at 298.15 K (vibrations below 60 cm^-1 counted as 60): 481.9 J/(mol K)
Rotational constants (GHz): 0.896, 0.363, 0.285

## O=C(O)N(c1ccc([N+](=O)[O-])cc1)[N+](=O)[O-], C7H5N3O6

Vibrational wavenumbers, cm⁻¹: 18, 50, 53, 58, 74, 100, 159, 214, 236, 335, 359, 410, 420, 447, 453, 512, 522, 532, 640, 684, 703, 733, 742, 763, 767, 795, 836, 840, 868, 875, 981, 994, 1008, 1036, 1089, 1116, 1133, 1186, 1189, 1300, 1316, 1338, 1361, 1386, 1443, 1464, 1535, 1595, 1633, 1649, 1663, 1875, 3210, 3211, 3240, 3241, 3459
Zero-point energy: 85.6 kcal/mol
Entropy at 298.15 K (vibrations below 60 cm^-1 counted as 60): 492.6 J/(mol K)
Rotational constants (GHz): 1.334, 0.273, 0.255